Geometry and vibrations (computed, gas phase, Å, at the energy minimum):

**N#CCCC(=O)CO, C5H7NO2**

15
N#CCCC(=O)CO C5H7NO2
N -2.5124 2.2849 -2.2134
C -1.6444 1.5670 -1.9534
C -0.5555 0.6638 -1.5865
C -0.5338 0.4139 -0.0828
C 0.6029 -0.4929 0.3117
O 1.4001 -0.9248 -0.4927
C 0.7326 -0.8594 1.7717
O 1.8402 -1.6778 1.9975
H -0.6754 -0.2741 -2.1257
H 0.3892 1.0945 -1.9121
H -1.4724 -0.0314 0.2523
H -0.4328 1.3529 0.4651
H 0.8070 0.0642 2.3548
H -0.1912 -1.3601 2.0809
H 2.2459 -1.8206 1.1325

Vibrational wavenumbers, cm⁻¹: 41, 60, 106, 109, 218, 312, 361, 386, 389, 476, 525, 702, 738, 875, 915, 963, 1038, 1074, 1110, 1159, 1192, 1269, 1300, 1324, 1327, 1412, 1463, 1465, 1481, 1496, 1773, 2301, 3011, 3041, 3052, 3085, 3092, 3132, 3733
Zero-point energy: 3.193 eV
Entropy at 298.15 K (vibrations below 60 cm^-1 counted as 60): 391.0 J/(mol K)
Rotational constants (GHz): 8.145, 0.802, 0.740

**N#CC(=S)CC(F)F, C4H3F2NS**

11
N#CC(=S)CC(F)F C4H3F2NS
N 2.5807 0.7213 -1.0797
C 1.5360 0.2219 -1.1417
C 0.2333 -0.3925 -1.1527
S -0.5020 -0.7122 -2.5573
C -0.3424 -0.6826 0.2057
C -0.5114 0.5757 1.0309
F -1.0478 0.2418 2.2280
F -1.3806 1.4117 0.4120
H 0.3317 -1.3458 0.7513
H -1.3127 -1.1600 0.0955
H 0.4152 1.1207 1.2080

Vibrational wavenumbers, cm⁻¹: 38, 72, 112, 185, 269, 330, 385, 455, 544, 569, 597, 758, 890, 1016, 1122, 1146, 1177, 1213, 1279, 1330, 1408, 1437, 1465, 2250, 3060, 3102, 3145
Zero-point energy: 1.820 eV
Entropy at 298.15 K (vibrations below 60 cm^-1 counted as 60): 380.6 J/(mol K)
Rotational constants (GHz): 2.402, 1.115, 0.892